## Reaction enthalpies from bond strengths, calculated (isolated molecules, 298.15 K, bond dissociation enthalpies in kJ/mol, machine-learned potential, ±3 kJ/mol)

NCc1cccc(C(=O)OCC(=O)O)c1 + N -> NCN + O=C(O)COC(=O)c1ccccc1
Broken: C-C in NCc1cccc(C(=O)OCC(=O)O)c1 401, N-H in N 449
Formed: C-N in NCN 342, C-H in O=C(O)COC(=O)c1ccccc1 473
ΔH = 850 - 815 = 35 kJ/mol

NCc1cccc(C(=O)OCC(F)(F)F)c1 + C -> CC(F)(F)F + COC(=O)c1cccc(CN)c1
Broken: C-C in NCc1cccc(C(=O)OCC(F)(F)F)c1 403, C-H in C 438
Formed: C-C in CC(F)(F)F 430, C-H in COC(=O)c1cccc(CN)c1 415
ΔH = 841 - 845 = -4 kJ/mol